**Conformers, computed (isolated molecules, atoms numbered as in the SMILES, hydrogens last, ±0.004 eV)**

**O=C[C@H]1CS[C@H]2CCO[C@H](NS(=O)(=O)[C@@H]3CCCNC3)C[C@H]2C1**

conformer: shape | ΔE (eV)
- 1: O1-C2-C3-C4 -1°; O9-C10-N11-S12 76°; C10-N11-S12-O13 45°; N11-S12-C15-C16 -58°; C2 on C3 equatorial; C7 on C6 axial; C21 on C22 equatorial; S12 on C15 equatorial | 0.000
- 2: O1-C2-C3-C4 -3°; O9-C10-N11-S12 105°; C10-N11-S12-O13 34°; N11-S12-C15-C16 -170°; C2 on C3 equatorial; C7 on C6 axial; C21 on C22 equatorial; S12 on C15 equatorial | 0.073
- 3: O1-C2-C3-C4 17°; O9-C10-N11-S12 116°; C10-N11-S12-O13 19°; N11-S12-C15-C16 -173°; C2 on C3 axial; C7 on C6 equatorial; C21 on C22 axial; S12 on C15 equatorial | 0.113
- 4: O1-C2-C3-C4 -163°; O9-C10-N11-S12 72°; C10-N11-S12-O13 -137°; N11-S12-C15-C16 -60°; C2 on C3 axial; C7 on C6 equatorial; C21 on C22 axial; S12 on C15 equatorial | 0.154
- 5: O1-C2-C3-C4 -127°; O9-C10-N11-S12 74°; C10-N11-S12-O13 21°; N11-S12-C15-C16 -61° | 0.160

**O=C[C@H]1CS[C@H]2CCO[C@@H](NS(=O)(=O)[C@H]3CCCNC3)C[C@@H]2C1**

- 1: O1-C2-C3-C4 18°; O9-C10-N11-S12 -154°; C10-N11-S12-O13 136°; N11-S12-C15-C16 178°; C2 on C3 axial; C7 on C6 equatorial; C21 on C22 equatorial; S12 on C15 equatorial | 0.000
- 2: O1-C2-C3-C4 -6°; O9-C10-N11-S12 -77°; C10-N11-S12-O13 136°; N11-S12-C15-C16 174° | 0.181
- 3: O1-C2-C3-C4 -128°; O9-C10-N11-S12 -104°; C10-N11-S12-O13 -14°; N11-S12-C15-C16 174° | 0.192
- 4: O1-C2-C3-C4 0°; O9-C10-N11-S12 71°; C10-N11-S12-O13 -178°; N11-S12-C15-C16 177° | 0.218

**CS(=O)(=O)CC(=O)NCCl**

- 1: C1-S2-C5-C6 58°; S2-C5-C6-O7 -133°; C5-C6-N8-C9 173°; C6-N8-C9-Cl10 -90°; hydrogen bond N8-H···O3 2.08 Å | 0.000
- 2: C1-S2-C5-C6 -65°; S2-C5-C6-O7 84°; C5-C6-N8-C9 -180°; C6-N8-C9-Cl10 96° | 0.043
- 3: C1-S2-C5-C6 178°; S2-C5-C6-O7 142°; C5-C6-N8-C9 -173°; C6-N8-C9-Cl10 91°; hydrogen bond N8-H···O3 2.05 Å | 0.048
- 4: C1-S2-C5-C6 -58°; S2-C5-C6-O7 90°; C5-C6-N8-C9 -2°; C6-N8-C9-Cl10 -80° | 0.070

**NS(=O)(=O)c1ccccc1C[C@](C=O)(C[C@H]1CCSCN1)C(=O)O**

- 1: H25-N1-S2-O3 -17°; N1-S2-C5-C6 -124°; C9-C10-C11-C12 -67°; C10-C11-C12-C13 -50°; C11-C12-C13-O14 161°; C15 on C16 equatorial; hydrogen bond N21-H···O4 2.00 Å; hydrogen bond O24-H···O14 1.70 Å | 0.000
- 2: H25-N1-S2-O3 136°; N1-S2-C5-C6 -119°; C9-C10-C11-C12 -112°; C10-C11-C12-C13 -109°; C11-C12-C13-O14 -28°; C15 on C16 equatorial; hydrogen bond N1-H···O14 2.05 Å | 0.179
- 3: H25-N1-S2-O3 -129°; N1-S2-C5-C6 2°; C9-C10-C11-C12 -66°; C10-C11-C12-C13 -44°; C11-C12-C13-O14 147°; C15 on C16 equatorial; hydrogen bond N21-H···O23 2.21 Å; hydrogen bond O24-H···O14 1.69 Å | 0.201
- 4: H25-N1-S2-O3 115°; N1-S2-C5-C6 -118°; C9-C10-C11-C12 15°; C10-C11-C12-C13 -179°; C11-C12-C13-O14 1°; C15 on C16 equatorial | 0.230
- 5: H25-N1-S2-O3 98°; N1-S2-C5-C6 -112°; C9-C10-C11-C12 -77°; C10-C11-C12-C13 -48°; C11-C12-C13-O14 80°; C15 on C16 equatorial | 0.232

**CC(=O)C[C@H]1CCN=N1**

- 1: C1-C2-C4-C5 -180°; C2-C4-C5-C6 72° | 0.000
- 2: C1-C2-C4-C5 -179°; C2-C4-C5-C6 74° | 0.021
- 3: C1-C2-C4-C5 -99°; C2-C4-C5-C6 -54° | 0.034
- 4: C1-C2-C4-C5 112°; C2-C4-C5-C6 178° | 0.039
- 5: C1-C2-C4-C5 88°; C2-C4-C5-C6 72° | 0.058

**COC[C@](N)(C#N)CS(C)(=O)=O**

- 1: C1-O2-C3-C4 -176°; O2-C3-C4-N5 -179°; C3-C4-N5-H18 -67°; C3-C4-C8-S9 175°; C4-C8-S9-C10 -84°; hydrogen bond N5-H···O11 2.10 Å | 0.000
- 2: C1-O2-C3-C4 174°; O2-C3-C4-N5 -64°; C3-C4-N5-H18 52°; C3-C4-C8-S9 177°; C4-C8-S9-C10 -85°; hydrogen bond N5-H···O12 2.11 Å | 0.048
- 3: C1-O2-C3-C4 -170°; O2-C3-C4-N5 -176°; C3-C4-N5-H18 -164°; C3-C4-C8-S9 -61°; C4-C8-S9-C10 91°; hydrogen bond N5-H···O11 2.11 Å | 0.092
- 4: C1-O2-C3-C4 167°; O2-C3-C4-N5 -180°; C3-C4-N5-H18 -57°; C3-C4-C8-S9 -56°; C4-C8-S9-C10 -165°; hydrogen bond N5-H···O12 2.13 Å | 0.108
- 5: C1-O2-C3-C4 180°; O2-C3-C4-N5 58°; C3-C4-N5-H18 65°; C3-C4-C8-S9 -53°; C4-C8-S9-C10 -163°; hydrogen bond N5-H···O11 2.17 Å | 0.118